## Electron affinities of radicals, computed (isolated molecules, 298.15 K, ±0.017 eV)

radical: anion | electron affinity (eV)
CN(C)C[NH]: CN(C)C[NH-] | 0.977